## Geometry, computed (isolated molecules, Å, at the energy minimum)

### FC(F)(F)Sc1ncccc1OCC/C=C/n1cccn1, C13H12F3N3OS

Rotational constants (GHz): 0.415, 0.199, 0.151

33
FC(F)(F)Sc1ncccc1OCC/C=C/n1cccn1
F 1.821 0.157 3.651
C 0.698 0.256 2.951
F -0.130 1.065 3.610
F 1.022 0.858 1.794
S -0.146 -1.313 2.697
C 1.092 -2.064 1.660
N 2.165 -2.564 2.257
C 3.113 -3.117 1.499
C 3.012 -3.197 0.118
C 1.884 -2.690 -0.512
C 0.887 -2.110 0.269
O -0.259 -1.589 -0.212
C -0.435 -1.591 -1.628
C -1.798 -1.022 -1.944
C -1.992 0.439 -1.669
C -1.193 1.185 -0.910
N -1.400 2.555 -0.689
C -0.652 3.352 0.118
C -1.194 4.612 0.047
C -2.281 4.474 -0.838
N -2.405 3.229 -1.283
H 3.977 -3.504 2.021
H 3.803 -3.652 -0.460
H 1.793 -2.740 -1.586
H -0.368 -2.617 -1.998
H 0.355 -0.994 -2.093
H -2.553 -1.605 -1.412
H -1.974 -1.201 -3.008
H -2.853 0.915 -2.120
H -0.333 0.799 -0.385
H 0.181 2.954 0.669
H -0.859 5.496 0.557
H -2.977 5.224 -1.172

### FC(F)(F)Sc1ncccc1OCC/C=C\n1cccn1, C13H12F3N3OS

Rotational constants (GHz): 0.545, 0.122, 0.108

33
FC(F)(F)Sc1ncccc1OCC/C=C\n1cccn1
F 0.601 -1.435 -5.708
C 1.482 -0.870 -4.894
F 2.066 0.134 -5.564
F 2.422 -1.764 -4.616
S 0.743 -0.098 -3.437
C 0.033 -1.512 -2.635
N 0.139 -2.717 -3.152
C -0.418 -3.737 -2.482
C -1.086 -3.572 -1.284
C -1.200 -2.293 -0.738
C -0.632 -1.234 -1.426
O -0.652 0.063 -1.054
C -1.294 0.382 0.181
C -1.124 1.870 0.403
C 0.318 2.268 0.491
C 1.093 2.310 1.577
N 0.737 1.976 2.894
C 1.456 2.297 4.001
C 0.781 1.791 5.084
C -0.350 1.164 4.526
N -0.376 1.273 3.203
H -0.313 -4.712 -2.936
H -1.516 -4.423 -0.777
H -1.717 -2.136 0.196
H -0.831 -0.175 0.997
H -2.352 0.117 0.116
H -1.649 2.125 1.320
H -1.591 2.401 -0.427
H 0.813 2.534 -0.433
H 2.122 2.630 1.505
H 2.372 2.855 3.922
H 1.062 1.860 6.118
H -1.139 0.632 5.027

### N[C@@H]1C[C@@H]1O, C3H7NO

Rotational constants (GHz): 7.477, 5.284, 3.778

12
N[C@@H]1C[C@@H]1O
N 0.709 1.238 0.370
C 0.274 0.243 -0.576
C -1.145 -0.247 -0.416
C 0.002 -1.102 0.036
O 0.247 -1.255 1.395
H 1.708 1.381 0.311
H 0.258 2.127 0.206
H 0.677 0.278 -1.581
H -1.724 0.214 0.371
H -1.691 -0.522 -1.305
H 0.243 -1.991 -0.527
H 0.443 -0.364 1.717

### N[C@@H]1C[C@H]1O, C3H7NO

Rotational constants (GHz): 11.196, 3.689, 3.154

12
N[C@@H]1C[C@H]1O
N -0.636 -0.954 -1.360
C -0.192 0.176 -0.590
C 1.103 0.013 0.165
C -0.212 0.032 0.889
O -0.571 1.175 1.611
H -1.634 -0.911 -1.515
H -0.187 -0.966 -2.265
H -0.400 1.180 -0.943
H 1.727 0.887 0.264
H 1.610 -0.935 0.071
H -0.585 -0.907 1.276
H -0.023 1.212 2.396

### C#CCN(C)C(=O)CSC, C7H11NOS

Rotational constants (GHz): 1.673, 0.770, 0.629

21
C#CCN(C)C(=O)CSC
C 0.777 2.071 2.888
C 0.161 1.231 2.282
C -0.572 0.221 1.508
N -0.692 0.564 0.104
C -1.746 1.499 -0.239
C 0.295 0.314 -0.804
O 0.243 0.721 -1.954
C 1.464 -0.545 -0.362
S 1.033 -2.298 -0.240
C 0.426 -2.568 -1.914
H 1.316 2.811 3.426
H -1.579 0.119 1.911
H -0.099 -0.753 1.609
H -1.590 2.455 0.265
H -1.733 1.652 -1.312
H -2.710 1.091 0.064
H 2.244 -0.412 -1.108
H 1.852 -0.252 0.613
H 0.140 -3.615 -1.973
H -0.438 -1.943 -2.123
H 1.208 -2.364 -2.641

### Nc1ccc(/C=C/C=N\Cc2ccccc2)cc1, C16H16N2

Rotational constants (GHz): 0.722, 0.193, 0.165

34
Nc1ccc(/C=C/C=N\Cc2ccccc2)cc1
N -5.515 1.279 -0.948
C -4.194 1.407 -0.527
C -3.354 0.288 -0.477
C -2.059 0.399 -0.004
C -1.551 1.627 0.440
C -0.194 1.789 0.946
C 0.700 0.813 1.192
C 2.040 1.140 1.659
N 2.996 0.343 1.956
C 2.733 -1.092 1.858
C 2.706 -1.602 0.436
C 3.564 -1.077 -0.530
C 3.544 -1.567 -1.831
C 2.667 -2.587 -2.184
C 1.809 -3.116 -1.227
C 1.830 -2.623 0.074
C -2.397 2.738 0.378
C -3.697 2.636 -0.093
H -5.935 2.130 -1.281
H -5.688 0.507 -1.568
H -3.724 -0.671 -0.815
H -1.431 -0.481 0.005
H 0.113 2.813 1.139
H 0.446 -0.224 1.019
H 2.254 2.204 1.752
H 1.792 -1.358 2.350
H 3.529 -1.599 2.404
H 4.239 -0.277 -0.259
H 4.212 -1.149 -2.571
H 2.649 -2.962 -3.198
H 1.120 -3.907 -1.493
H 1.156 -3.034 0.816
H -2.028 3.700 0.707
H -4.332 3.512 -0.125